**Deprotonation enthalpies of C#Cc1nn(C(=O)O)nc1Cc1nnn(CC(O)C2CCCC2)n1, calculated (isolated molecules, 298.15 K, from a machine-learned potential, ±3 kJ/mol)**

ion formed: atom | deprotonation enthalpy (kJ/mol)
- C#Cc1nn(C(=O)[O-])nc1Cc1nnn(CC(O)C2CCCC2)n1: O | 1312
- [C-]#Cc1nn(C(=O)O)nc1Cc1nnn(CC(O)C2CCCC2)n1: C | 1463
- C#Cc1nn(C(=O)O)nc1Cc1nnn(CC([O-])C2CCCC2)n1: O | 1485